Enthalpies of isomers (computed, gas phase, 298.15 K)

C6H13N3O2 (±2 kJ/mol)

isomer: enthalpy above the lowest of these (kJ/mol)
- CC(=O)N[C@H](CN(C)C)N=O: 342.9
- CN(C)CC(=O)O/N=C/CN: 337.7
- NCC[C@H](C=O)C(=O)NCN: 113.5
- CN(C)CN(C=O)CC(N)=O: 97.4
- CC(=O)NCN(C=O)CCN: 67.1
- CN(C)CC(=O)NCC(N)=O: 62.8
- CN(C)CNC(=O)CC(N)=O: 59.7
- CC(=O)NC[C@H](N)CC(N)=O: 0.0

C11H19NO (±1 kJ/mol)

- C1CC[C@H]2NOC[C@@]23CCC[C@@H]3C1: 59.7
- C1CC[C@H]2NOC[C@@]23CCC[C@H]3C1: 16.5
- C1CC[C@H]2NOC[C@]23CCC[C@H]3C1: 7.3
- C1CC[C@H]2NOC[C@]23CCC[C@@H]3C1: 0.0

C11H7NO3 (±3 kJ/mol)

- C#CC(=C=O)Cc1ccc([N+](=O)[O-])cc1: 572.6
- N#Cc1ccc(C(=O)CC(=O)C=O)cc1: 153.2
- O=Cc1ccc2ccc(C(=O)O)cc2n1: 0.0